Bond strengths of CS(=O)(=O)C1CC(O)C(=O)O1, computed (isolated molecules, 298.15 K, ±0.5 kcal/mol)

bond: radicals formed | bond dissociation enthalpy (kcal/mol)
C-S: C[S](=O)=O + O=C1O[CH]CC1O | 68.7
C-S: methyl radical, [CH3] + O=C1OC([S](=O)=O)CC1O | 73.4
C-H: CS(=O)(=O)C1C[C](O)C(=O)O1 + hydrogen atom, [H] | 85.1
C-O: CS(=O)(=O)C1C[CH]C(=O)O1 + hydroxyl radical, [OH] | 89.3
C-H: CS(=O)(=O)C1[CH]C(O)C(=O)O1 + hydrogen atom, [H] | 99.8
C-H: CS(=O)(=O)[C]1CC(O)C(=O)O1 + hydrogen atom, [H] | 99.9
C-H: [CH2]S(=O)(=O)C1CC(O)C(=O)O1 + hydrogen atom, [H] | 104.9
O-H: CS(=O)(=O)C1CC([O])C(=O)O1 + hydrogen atom, [H] | 108.9